Isomers, computed (gas phase, 298.15 K)

**C9H13NO5S (±0.03 eV)**

| isomer | enthalpy above the lowest of these (eV) |
| --- | --- |
| CNc1cc(O)c(OCSCC(=O)OC)o1 | 0.000 |
| O=C(O)[C@@]1(/C=N/O)CO[C@@H]2OCCCS[C@@H]21 | 0.438 |

**C16H29N (±0.012 eV)**

| isomer | enthalpy above the lowest of these (eV) |
| --- | --- |
| C[C@@H]([C@@H]1CC[C@@]2(C)CCC[C@@H]12)[C@H]1CCCCN1 | 0.000 |
| C[C@@H]([C@H]1CC[C@@]2(C)CCC[C@@H]12)[C@H]1CCCCN1 | 0.061 |
| C[C@@H]([C@H]1CC[C@@]2(C)CCC[C@H]12)[C@@H]1CCCCN1 | 0.388 |
| C[C@@H]([C@@H]1CC[C@@]2(C)CCC[C@H]12)[C@H]1CCCCN1 | 0.584 |

**C5H10ClN (±0.014 eV)**

| isomer | enthalpy above the lowest of these (eV) |
| --- | --- |
| N[C@@H]1CCC[C@@H]1Cl | 0.000 |
| N[C@@H]1CC[C@@H](Cl)C1 | 0.030 |
| N[C@@H]1CC[C@H]1CCl | 0.815 |
| NC[C@@H]1CC[C@H]1Cl | 0.854 |
| NC[C@@H]1C[C@H]1CCl | 1.007 |
| CC(C)[C@@H]1N[C@H]1Cl | 1.074 |
| CC[C@@H]1C[N@@]1CCl | 1.247 |
| CN(C)[C@@H]1C[C@H]1Cl | 1.524 |

**C13H19NO (±0.011 eV)**

| isomer | enthalpy above the lowest of these (eV) |
| --- | --- |
| C(#C[C@@]12CCN[C@@H]1CCO2)C1CCCC1 | 0.000 |
| C(#C[C@@]12CCN[C@H]1CCO2)C1CCCC1 | 0.649 |